# Geometry, computed (isolated molecules, Å, at the energy minimum)

23
C9H9NO4
O -1.6729 2.1344 -3.7049
C 0.6615 0.7283 -0.6488
H -2.0275 -1.4680 -2.3585
C -1.0661 0.4386 -2.2671
O 2.2315 -0.3086 1.5156
C -0.1092 1.2499 -1.6798
H -0.6329 -2.4039 -0.5189
H 1.4209 -1.5369 3.0340
C 0.1648 0.2410 2.7653
C -0.4929 -1.3805 -0.8409
H -0.7153 -0.2388 3.1908
H 1.5311 1.4259 3.4513
H 1.4221 1.3310 -0.1750
H -0.1539 0.8682 1.9310
C -1.2745 -0.8729 -1.8673
H 0.0230 2.2605 -2.0320
C 1.2910 -1.1645 0.8747
O 0.7374 1.0154 3.8030
O -2.7236 0.2460 -3.8561
C 0.4701 -0.5832 -0.2205
C 1.1277 -0.8023 2.2917
N -1.8834 0.9815 -3.3595
H 1.6709 -2.1608 0.6719
SMILES: O=[N+]([O-])c1ccc([C@H]2O[C@H]2CO)cc1

21
C6H10N4O
O 2.4597 -0.6153 -0.7315
N -0.8502 0.3131 -2.5878
C 2.5020 0.0373 0.5173
H 3.3892 0.6759 0.5882
H 2.5854 -0.7302 1.2906
C -2.0911 -0.1503 -2.5250
H 1.8023 -0.1690 -1.2816
H 0.4119 -0.7792 2.6154
H -1.2118 -1.0445 1.9573
H 1.3969 1.3933 1.7487
H -3.6267 -1.0005 -1.2602
H -2.6392 -0.1937 -3.4532
C -0.4243 -0.3138 2.0955
N -1.9534 -0.5013 -0.1861
C -0.7103 0.0144 -0.3088
N -0.1365 0.3848 -1.4779
H -0.8066 0.5057 2.7077
N 0.0310 0.1679 0.8074
C 1.2844 0.9058 0.7787
C -2.6292 -0.5823 -1.3129
H 1.2164 1.6818 0.0181
SMILES: CN(CCO)c1nccnn1

10
C2H4ClN3
H -1.2968 0.8323 -0.8897
N -0.7034 -0.9800 1.5522
C -0.5902 0.1447 -0.4276
Cl 2.0303 -0.4570 -0.0246
H 1.0022 0.8131 -1.7097
H -0.7006 -0.8339 -0.8968
C 0.8069 0.6794 -0.6493
N -0.5537 -1.9152 2.1742
H 0.9486 1.6194 -0.1249
N -0.9433 0.0972 0.9962
SMILES: [N-]=[N+]=NCCCl

18
C4H10N2OS
S -2.3466 -2.6737 -1.1670
C -1.6169 -1.1941 -1.9421
N 1.0180 -0.1778 0.3174
H 1.7705 -0.1942 -0.3492
H -2.2862 -0.3555 -1.7909
H 0.4146 -1.4961 -1.6627
C -0.2482 -0.2696 -0.1921
N -0.3109 -0.8273 -1.4604
H -1.5539 -1.4180 -3.0031
C 1.2688 2.0832 1.3122
O -1.2423 0.1009 0.4072
H 1.4277 2.6063 2.2543
H 0.4304 0.3212 2.2184
H 2.1705 0.2326 1.9774
C 1.2369 0.5806 1.5377
H -2.5313 -2.0931 0.0243
H 2.0747 2.3578 0.6314
H 0.3242 2.4168 0.8875
SMILES: CCNC(=O)NCS

8
C3H2ClFO
C 0.5443 1.1682 0.8394
C -0.0588 -0.5757 -0.7735
H 0.6388 -0.0529 -1.4267
C -0.2709 0.1965 0.4710
H -1.0058 -0.7278 -1.2886
Cl -1.5652 -0.2118 1.5423
O 1.2505 2.0347 1.1420
F 0.4671 -1.8313 -0.5058
SMILES: O=C=C(Cl)CF

27
C10H12N2O3
H 2.1721 3.5350 1.0137
C 1.5196 2.7866 0.5874
H 1.0586 -1.0600 -3.5916
C -0.0375 -3.1110 1.0611
O -1.6041 1.1518 1.4432
C 1.8496 2.1881 -0.6245
C -2.2775 -0.0496 1.1258
C -0.9748 -2.0677 0.5136
C 1.0048 1.2242 -1.1617
H 0.1058 2.8676 2.2174
C 0.3657 2.4215 1.2682
C 1.4055 0.5635 -2.4471
H 0.9820 -2.7420 0.9505
C -0.4780 1.4603 0.7185
C -0.1730 0.8755 -0.5011
O -1.2278 -1.9870 -0.6789
N 0.7623 -0.5924 -2.7548
H -1.2110 -1.3314 2.3963
N -1.4930 -1.2131 1.4392
O 2.2638 1.0432 -3.1677
H -0.1386 -4.0173 0.4730
H -0.8398 0.1516 -0.9380
H -0.2168 -3.3286 2.1117
H 2.7500 2.4479 -1.1604
H -3.1695 -0.0226 1.7442
H 0.1598 -1.0822 -2.1149
H -2.5581 -0.1119 0.0769
SMILES: CC(=O)NCOc1cccc(C(N)=O)c1